Electron affinities of radicals, calculated (isolated molecules, 298.15 K, ±0.6 kcal/mol)

radical,anion,electron affinity (kcal/mol)
[NH]Cc1cccc2ccc(-c3ccccc3)cc12,[NH-]Cc1cccc2ccc(-c3ccccc3)cc12,27.9
[NH]Cc1cccc2ccc(F)cc12,[NH-]Cc1cccc2ccc(F)cc12,28.4
[NH]Cc1cccc2ccc(S)cc12,[NH-]Cc1cccc2ccc(S)cc12,29.2
[NH]Cc1cccc2ccc(Br)cc12,[NH-]Cc1cccc2ccc(Br)cc12,29.6
[NH]Cc1cccc2ccc(C(F)(F)F)cc12,[NH-]Cc1cccc2ccc(C(F)(F)F)cc12,32.1
[NH]Cc1cccc2ccc(C(N)=O)cc12,[NH-]Cc1cccc2ccc(C(N)=O)cc12,35.1
NCc1cccc2ccc([S])cc12,NCc1cccc2ccc([S-])cc12,59.8
[NH]C(=O)c1ccc2cccc(CN)c2c1,[NH-]C(=O)c1ccc2cccc(CN)c2c1,74.4